Calculated acidities (isolated molecules, 298.15 K, ±0.02 eV)

**C=CC(OC(C)=O)C(N)=O**

ion formed,atom,deprotonation enthalpy (eV)
C=C[C-](OC(C)=O)C(N)=O,C,15.152
C=CC(OC(C)=O)C([NH-])=O,N,15.237
C=CC(OC([CH2-])=O)C(N)=O,C,15.464

**Clc1cccc2cc(Cc3ccccc3)[nH]c12**

ion formed,atom,deprotonation enthalpy (eV)
Clc1cccc2cc(Cc3ccccc3)[n-]c12,N,14.866

**O=[N+]([O-])c1cc2cccc([N+](=O)[O-])c2[nH]1**

ion formed,atom,deprotonation enthalpy (eV)
O=[N+]([O-])c1cc2cccc([N+](=O)[O-])c2[n-]1,N,14.233

**O=C(C=CC(F)(F)F)CCF**

ion formed,atom,deprotonation enthalpy (eV)
O=C(C=CC(F)(F)F)[CH-]CF,C,14.790